Conformers of CSc1cccc(CCC(C)(C)C)c1, calculated (gas phase, atoms numbered as in the SMILES, hydrogens last, from a machine-learned potential, ±0.4 kJ/mol):

conformer	shape	ΔE (kJ/mol)
1	C1-S2-C3-C4 -1°; C6-C7-C8-C9 -90°; C7-C8-C9-C10 179°; C8-C9-C10-C11 59°	0.0
2	C1-S2-C3-C4 -179°; C6-C7-C8-C9 -88°; C7-C8-C9-C10 179°; C8-C9-C10-C11 180°	0.1
3	C1-S2-C3-C4 123°; C6-C7-C8-C9 -92°; C7-C8-C9-C10 180°; C8-C9-C10-C11 61°	4.0
4	C1-S2-C3-C4 -60°; C6-C7-C8-C9 -90°; C7-C8-C9-C10 180°; C8-C9-C10-C11 61°	4.1
5	C1-S2-C3-C4 -126°; C6-C7-C8-C9 -89°; C7-C8-C9-C10 180°; C8-C9-C10-C11 -62°	4.1